**Computed electron affinities of radicals (isolated molecules, 298.15 K, ±0.5 kcal/mol)**

radical	anion	electron affinity (kcal/mol)
[S]c1ccc(Br)cc1	[S-]c1ccc(Br)cc1	60.2